## Calculated bond dissociation enthalpies (gas phase, 298.15 K, ±0.03 eV)

### Cc1ccc(-c2cccc(CC#N)c2)cc1

bond: radicals formed, bond dissociation enthalpy (eV)
C-H: Cc1ccc(-c2cccc([CH]C#N)c2)cc1 + [H], 3.566
C-H: [CH2]c1ccc(-c2cccc(CC#N)c2)cc1 + [H], 3.856
C-C: Cc1ccc(-c2c[c]ccc2)cc1 + [CH2]C#N, 4.133
C-C: [CH3] + N#CCc1cccc(-c2cc[c]cc2)c1, 4.495
C-C: [CH2]c1cccc(-c2ccc(C)cc2)c1 + [C]#N, 4.676
C-H: Cc1c[c]c(-c2cccc(CC#N)c2)cc1 + [H], 4.870
C-H: Cc1[c]cc(-c2cccc(CC#N)c2)cc1 + [H], 4.881
C-H: Cc1ccc(-c2[c]c(CC#N)ccc2)cc1 + [H], 4.883
C-H: Cc1ccc(-c2c[c]cc(CC#N)c2)cc1 + [H], 4.895
C-H: Cc1ccc(-c2[c]ccc(CC#N)c2)cc1 + [H], 4.899
C-H: Cc1ccc(-c2cc[c]c(CC#N)c2)cc1 + [H], 4.935
C-C: Cc1cc[c]cc1 + N#CCc1c[c]ccc1, 5.146

### Cc1ccc(-c2cccc(CC(F)(F)F)c2)cc1

C-H: [CH2]c1ccc(-c2cccc(CC(F)(F)F)c2)cc1 + [H], 3.855
C-C: [CH2]c1cccc(-c2ccc(C)cc2)c1 + F[C](F)F, 3.857
C-H: Cc1ccc(-c2cccc([CH]C(F)(F)F)c2)cc1 + [H], 3.975
C-C: [CH3] + FC(F)(F)Cc1cccc(-c2cc[c]cc2)c1, 4.493
C-C: Cc1ccc(-c2c[c]ccc2)cc1 + [CH2]C(F)(F)F, 4.581
C-H: Cc1c[c]c(-c2cccc(CC(F)(F)F)c2)cc1 + [H], 4.873
C-H: Cc1[c]cc(-c2cccc(CC(F)(F)F)c2)cc1 + [H], 4.882
C-H: Cc1ccc(-c2c[c]cc(CC(F)(F)F)c2)cc1 + [H], 4.892
C-H: Cc1ccc(-c2[c]ccc(CC(F)(F)F)c2)cc1 + [H], 4.894
C-H: Cc1ccc(-c2[c]c(CC(F)(F)F)ccc2)cc1 + [H], 4.895
C-H: Cc1ccc(-c2cc[c]c(CC(F)(F)F)c2)cc1 + [H], 4.916
C-C: Cc1cc[c]cc1 + FC(F)(F)Cc1c[c]ccc1, 5.150
C-F: Cc1ccc(-c2cccc(C[C](F)F)c2)cc1 + [F], 5.534

### Cc1cccc(-c2ccc(Cl)cc2)c1

C-H: [CH2]c1cccc(-c2ccc(Cl)cc2)c1 + [H], 3.891
C-Cl: Cc1cccc(-c2cc[c]cc2)c1 + [Cl], 4.217
C-C: [CH3] + Clc1ccc(-c2c[c]ccc2)cc1, 4.479
C-H: Cc1[c]c(-c2ccc(Cl)cc2)ccc1 + [H], 4.874
C-H: Cc1c[c]cc(-c2ccc(Cl)cc2)c1 + [H], 4.881
C-H: Cc1cccc(-c2[c]cc(Cl)cc2)c1 + [H], 4.886
C-H: Cc1cc[c]c(-c2ccc(Cl)cc2)c1 + [H], 4.893
C-H: Cc1[c]ccc(-c2ccc(Cl)cc2)c1 + [H], 4.895
C-H: Cc1cccc(-c2c[c]c(Cl)cc2)c1 + [H], 4.957
C-C: Cc1c[c]ccc1 + Clc1cc[c]cc1, 5.143

### Cc1cccc(-c2ccc(F)cc2)c1

C-H: [CH2]c1cccc(-c2ccc(F)cc2)c1 + [H], 3.890
C-C: [CH3] + Fc1ccc(-c2c[c]ccc2)cc1, 4.477
C-H: Cc1[c]c(-c2ccc(F)cc2)ccc1 + [H], 4.873
C-H: Cc1c[c]cc(-c2ccc(F)cc2)c1 + [H], 4.880
C-H: Cc1cccc(-c2[c]cc(F)cc2)c1 + [H], 4.892
C-H: Cc1cc[c]c(-c2ccc(F)cc2)c1 + [H], 4.892
C-H: Cc1[c]ccc(-c2ccc(F)cc2)c1 + [H], 4.896
C-H: Cc1cccc(-c2c[c]c(F)cc2)c1 + [H], 4.988
C-C: Cc1c[c]ccc1 + Fc1cc[c]cc1, 5.143
C-F: Cc1cccc(-c2cc[c]cc2)c1 + [F], 5.493

### Cc1cccc(B(O)O)c1

C-H: [CH2]c1cccc(B(O)O)c1 + [H], 3.890
C-C: [CH3] + OB(O)c1c[c]ccc1, 4.466
C-H: Cc1[c]c(B(O)O)ccc1 + [H], 4.774
C-H: Cc1cc[c]c(B(O)O)c1 + [H], 4.793
C-H: Cc1c[c]cc(B(O)O)c1 + [H], 4.872
C-H: Cc1[c]ccc(B(O)O)c1 + [H], 4.873
O-H: Cc1cccc(B([O])O)c1 + [H], 4.990
C-B: Cc1c[c]ccc1 + O[B]O, 5.082
B-O: Cc1cccc([B]O)c1 + [OH], 6.436

### Cc1cccc(C(=O)N=[N+]=[N-])c1

C-N: Cc1cccc([C]=O)c1 + [N]=[N+]=[N-], 3.427
C-H: [CH2]c1cccc(C(=O)N=[N+]=[N-])c1 + [H], 3.907
C-C: [CH3] + [N-]=[N+]=NC(=O)c1c[c]ccc1, 4.504
C-C: Cc1c[c]ccc1 + [N-]=[N+]=N[C]=O, 4.537
C-H: Cc1[c]ccc(C(=O)N=[N+]=[N-])c1 + [H], 4.888
C-H: Cc1c[c]cc(C(=O)N=[N+]=[N-])c1 + [H], 4.899
C-H: Cc1[c]c(C(=O)N=[N+]=[N-])ccc1 + [H], 4.917
C-H: Cc1cc[c]c(C(=O)N=[N+]=[N-])c1 + [H], 4.937